**Bond lengths and angles, computed (gas phase, atoms numbered as in the SMILES, hydrogens last)**

C(/C=C/C1CC1)=C\c1cccs1:

bond     length (Å)
C1-C2    1.446
C2=C3    1.342
C3-C4    1.478
C4-C5    1.512
C5-C6    1.503
C1=C7    1.346
C7-C8    1.447
C8:C9    1.374
C9:C10   1.419
C10:C11  1.365
C11:S12  1.714
C6-C4    1.499
S12:C8   1.727

angle       value (degrees)
C2-C1-C7    123.5
C1-C2-C3    123.3
C2-C3-C4    125.8
C3-C4-C5    119.3
C3-C4-C6    121.7
C5-C4-C6    59.9
C4-C5-C6    59.6
C5-C6-C4    60.5
C1-C7-C8    126.0
C7-C8-C9    126.6
C7-C8-S12   123.0
C9-C8-S12   110.4
C8-C9-C10   113.3
C9-C10-C11  112.3

C(=C/c1cccs1)/C=C/C1CC1:

bond     length (Å)
C1=C2    1.348
C2-C3    1.457
C3:C4    1.375
C4:C5    1.419
C5:C6    1.367
C6:S7    1.709
C1-C8    1.449
C8=C9    1.342
C9-C10   1.477
C10-C11  1.513
C11-C12  1.502
S7:C3    1.726
C12-C10  1.499

angle        value (degrees)
C2-C1-C8     126.8
C1-C2-C3     126.7
C2-C3-C4     130.6
C2-C3-S7     119.1
C4-C3-S7     110.2
C3-C4-C5     113.2
C4-C5-C6     112.6
C5-C6-S7     111.5
C6-S7-C3     92.6
C1-C8-C9     122.5
C8-C9-C10    125.7
C9-C10-C11   119.4
C9-C10-C12   121.8
C11-C10-C12  59.8

N[C@@H](C(=O)O)[C@@H](c1cc(F)c(C=O)o1)[C@H](O)Cl:

bond      length (Å)
N1-C2     1.460
C2-C3     1.535
C3=O4     1.202
C3-O5     1.330
C2-C6     1.550
C6-C7     1.492
C7:C8     1.364
C8:C9     1.414
C9-F10    1.324
C9:C11    1.366
C11-C12   1.450
C12=O13   1.212
C11:O14   1.365
C6-C15    1.524
C15-O16   1.389
C15-Cl17  1.807
O14:C7    1.355

angle      value (degrees)
N1-C2-C3   108.7
N1-C2-C6   114.6
C3-C2-C6   111.9
C2-C3-O4   123.6
C2-C3-O5   113.8
O4-C3-O5   122.6
C2-C6-C7   109.4
C2-C6-C15  111.9
C7-C6-C15  112.2
C6-C7-C8   133.9
C6-C7-O14  114.9
C8-C7-O14  111.1
C7-C8-C9   104.4
C8-C9-F10  125.5

N[C@@H](C(=O)O)[C@H](c1cc(F)c(C=O)o1)[C@@H](O)Cl:

bond      length (Å)
N1-C2     1.461
C2-C3     1.520
C3=O4     1.202
C3-O5     1.340
C2-C6     1.548
C6-C7     1.491
C7:C8     1.365
C8:C9     1.413
C9-F10    1.323
C9:C11    1.366
C11-C12   1.450
C12=O13   1.212
C11:O14   1.363
C6-C15    1.537
C15-O16   1.362
C15-Cl17  1.838
O14:C7    1.355

angle      value (degrees)
N1-C2-C3   110.8
N1-C2-C6   109.4
C3-C2-C6   109.8
C2-C3-O4   123.5
C2-C3-O5   112.6
O4-C3-O5   123.9
C2-C6-C7   112.7
C2-C6-C15  112.2
C7-C6-C15  112.5
C6-C7-C8   134.4
C6-C7-O14  114.5
C8-C7-O14  111.1
C7-C8-C9   104.4
C8-C9-F10  125.5